Effects of one substituent, computed (gas phase, 298.15 K, ±2 kJ/mol):

**Bond dissociation enthalpy**

substituent      molecule                            product                                     bond dissociation enthalpy (kJ/mol)
carboxy          O=Cc1cccc(S(=O)(=O)NCC(=O)O)c1      O=Cc1[c]c(S(=O)(=O)NCC(=O)O)ccc1 + [H]      474.8
H                CNS(=O)(=O)c1cccc(C=O)c1            CNS(=O)(=O)c1[c]c(C=O)ccc1 + [H]            479.5
carbamoyl        NC(=O)CNS(=O)(=O)c1cccc(C=O)c1      NC(=O)CNS(=O)(=O)c1[c]c(C=O)ccc1 + [H]      479.9
trifluoromethyl  O=Cc1cccc(S(=O)(=O)NCC(F)(F)F)c1    O=Cc1[c]c(S(=O)(=O)NCC(F)(F)F)ccc1 + [H]    480.3
tert-butyl       CC(C)(C)CNS(=O)(=O)c1cccc(C=O)c1    CC(C)(C)CNS(=O)(=O)c1[c]c(C=O)ccc1 + [H]    480.4
acetamido        CC(=O)NCNS(=O)(=O)c1cccc(C=O)c1     CC(=O)NCNS(=O)(=O)c1[c]c(C=O)ccc1 + [H]     480.5
methylthio       CSCNS(=O)(=O)c1cccc(C=O)c1          CSCNS(=O)(=O)c1[c]c(C=O)ccc1 + [H]          480.6
aminomethyl      NCCNS(=O)(=O)c1cccc(C=O)c1          NCCNS(=O)(=O)c1[c]c(C=O)ccc1 + [H]          480.7
isopropyl        CC(C)CNS(=O)(=O)c1cccc(C=O)c1       CC(C)CNS(=O)(=O)c1[c]c(C=O)ccc1 + [H]       480.7
methylsulfonyl   CS(=O)(=O)CNS(=O)(=O)c1cccc(C=O)c1  CS(=O)(=O)CNS(=O)(=O)c1[c]c(C=O)ccc1 + [H]  481.7
ethynyl          C#CCNS(=O)(=O)c1cccc(C=O)c1         C#CCNS(=O)(=O)c1[c]c(C=O)ccc1 + [H]         482.1
methoxycarbonyl  COC(=O)CNS(=O)(=O)c1cccc(C=O)c1     COC(=O)CNS(=O)(=O)c1[c]c(C=O)ccc1 + [H]     482.5

**Hydrogenation of the C=C bond with [H][H]**

substituent     molecule               product               reaction enthalpy (kJ/mol)
acetamido       CC#CC1=CC(NC(C)=O)C1   CC#CC1CC(NC(C)=O)C1   -123.0
2-hydroxyethyl  CC#CC1=CC(CCO)C1       CC#CC1CC(CCO)C1       -120.6
difluoromethyl  CC#CC1=CC(C(F)F)C1     CC#CC1CC(C(F)F)C1     -119.6
phenyl          CC#CC1=CC(c2ccccc2)C1  CC#CC1CC(c2ccccc2)C1  -119.3
H               CC#CC1=CCC1            CC#CC1CCC1            -118.2
hydroxymethyl   CC#CC1=CC(CO)C1        CC#CC1CC(CO)C1        -117.3

**Loss of hydrogen from the alcohol**

substituent     molecule             product                        reaction enthalpy (kJ/mol)
amino           NC(O)Cl              NC(=O)Cl + [H][H]              6.6
dimethylamino   CN(C)C(O)Cl          CN(C)C(=O)Cl + [H][H]          18.3
4-fluorophenyl  OC(Cl)c1ccc(F)cc1    O=C(Cl)c1ccc(F)cc1 + [H][H]    34.9
cyclopropyl     OC(Cl)C1CC1          O=C(Cl)C1CC1 + [H][H]          36.0
4-cyanophenyl   N#Cc1ccc(C(O)Cl)cc1  N#Cc1ccc(C(=O)Cl)cc1 + [H][H]  42.0
4-pyridyl       OC(Cl)c1ccncc1       O=C(Cl)c1ccncc1 + [H][H]       42.9
cyclobutyl      OC(Cl)C1CCC1         O=C(Cl)C1CCC1 + [H][H]         45.4
propynyl        CC#CC(O)Cl           CC#CC(=O)Cl + [H][H]           47.8
dihydroxyboryl  OB(O)C(O)Cl          O=C(Cl)B(O)O + [H][H]          50.5
bromo           OC(Cl)Br             O=C(Cl)Br + [H][H]             51.1
H               OCCl                 O=CCl + [H][H]                 58.5
difluoromethyl  OC(Cl)C(F)F          O=C(Cl)C(F)F + [H][H]          78.3